Calculated geometry (isolated molecules, Å, at the energy minimum)

38
C13H15BrN4O3S2
H -0.911 0.867 -2.968
H 1.519 -1.148 -1.368
H 2.854 -0.118 -1.919
H -3.667 -3.576 -3.254
C -0.552 1.323 -0.886
H -0.019 -0.173 0.519
H 0.183 2.973 3.309
H 1.635 -1.801 0.753
H 3.853 1.723 1.040
C 1.839 -0.112 -1.532
O -3.044 1.358 -1.706
O 1.022 0.490 -2.522
C -2.319 -0.588 1.371
C -3.305 -2.988 -2.426
N -2.097 -2.501 -0.640
S -2.328 1.280 -0.477
C 3.437 0.893 1.609
C -0.323 0.473 -2.145
O -2.610 2.112 0.629
H 1.437 -0.827 2.224
C -2.082 -0.809 2.528
S -3.811 -1.367 -2.168
H 2.206 1.664 -0.419
C -2.732 -1.382 -0.825
N -2.581 -0.305 0.068
H 2.958 -1.673 1.903
H 4.266 0.333 2.044
C 0.271 1.662 1.463
C 1.812 0.666 -0.223
N -2.432 -3.440 -1.576
N 2.703 0.010 0.718
C 0.344 0.830 0.267
C 0.232 2.355 2.447
H -1.888 -1.005 3.553
H 2.827 1.297 2.423
H -0.638 -0.557 -1.930
C 2.144 -1.122 1.435
Br -0.202 3.184 -1.316
SMILES: C#C[C@@H]1[C@@H](N(C)C)COC[C@@]1(Br)S(=O)(=O)N(C#C)c1nncs1

38
C13H15BrN4O3S2
C -3.872 1.142 -2.674
H 3.206 -1.250 1.219
N -2.041 1.999 -1.111
O -2.782 0.256 0.463
H 3.213 -3.421 0.236
H -1.032 -1.694 0.671
N 1.240 -2.661 -0.099
C -0.786 -0.289 3.532
H 1.102 -2.397 1.989
Br -0.224 -0.411 -1.784
C -0.243 -1.032 1.027
H 0.513 -4.477 -0.817
S -1.704 1.172 0.339
O 2.223 0.201 0.217
H -0.518 -3.701 0.380
H 2.098 -0.298 2.213
H 1.170 1.812 -0.423
H 2.552 -3.589 -1.397
C 2.229 -0.778 1.237
H 3.083 -2.006 -0.843
N -0.254 3.556 -1.092
C -0.565 -0.610 2.392
H -1.012 0.014 4.524
C -0.948 5.437 -2.027
H 0.965 -4.518 0.902
C 1.081 1.018 0.309
C 0.517 -3.901 0.107
C 1.114 -1.798 1.064
H -4.631 0.790 -3.326
S -2.375 4.489 -2.184
H -0.885 6.445 -2.403
C 2.597 -2.928 -0.533
C -1.471 3.241 -1.401
N 0.049 4.844 -1.445
H 0.999 1.460 1.308
C -0.181 0.186 0.059
O -1.424 2.176 1.301
C -3.006 1.521 -1.930
SMILES: C#C[C@@H]1[C@@H](N(C)C)COC[C@]1(Br)S(=O)(=O)N(C#C)c1nncs1

25
C7H16N2
H -2.092 3.918 2.148
H 0.826 -1.341 0.884
H -0.779 -1.467 0.137
H -0.637 0.917 -0.517
C -0.636 0.795 1.610
C 0.005 -1.086 -2.327
N 1.355 1.139 0.222
H 0.079 2.842 2.014
H -0.280 -0.038 -2.396
C 1.319 -2.686 -1.162
C -2.009 2.857 1.960
H 1.997 -2.840 -0.325
H 0.480 -3.393 -1.066
C -0.823 2.254 1.882
H -0.913 -1.692 -2.269
N 0.873 -1.304 -1.184
H -1.607 0.295 1.636
H 0.535 -1.353 -3.240
C 0.204 -0.971 0.066
H -2.929 2.299 1.844
H -0.004 0.355 2.386
H 1.851 -2.913 -2.085
C 0.032 0.527 0.263
H 1.289 2.138 0.080
H 1.863 0.748 -0.562
SMILES: C=CC[C@@H](N)CN(C)C